## Calculated conformers of C(=C/c1ccncc1)/OCOc1ccccc1 (gas phase, atoms numbered as in the SMILES, hydrogens last, from a machine-learned potential, ±0.1 kcal/mol)

conformer  shape                                                                                              energy above the lowest (kcal/mol)
1          C1-C2-C3-C4 -5°; C2-C1-O9-C10 -177°; C1-O9-C10-O11 63°; O9-C10-O11-C12 74°; C10-O11-C12-C13 -12°   0.00
2          C1-C2-C3-C4 -6°; C2-C1-O9-C10 -166°; C1-O9-C10-O11 66°; O9-C10-O11-C12 72°; C10-O11-C12-C13 173°   0.01
3          C1-C2-C3-C4 3°; C2-C1-O9-C10 -178°; C1-O9-C10-O11 64°; O9-C10-O11-C12 73°; C10-O11-C12-C13 172°    0.03
4          C1-C2-C3-C4 -176°; C2-C1-O9-C10 -168°; C1-O9-C10-O11 71°; O9-C10-O11-C12 74°; C10-O11-C12-C13 -8°  0.09
5          C1-C2-C3-C4 169°; C2-C1-O9-C10 -160°; C1-O9-C10-O11 66°; O9-C10-O11-C12 70°; C10-O11-C12-C13 -3°   0.16